Bond lengths and angles, computed (isolated molecules, atoms numbered as in the SMILES, hydrogens last)

FC(F)(F)O[C@H]1CCNCOCC1

bond,length (Å)
F1-C2,1.345
C2-F3,1.342
C2-F4,1.322
C2-O5,1.329
O5-C6,1.460
C6-C7,1.529
C7-C8,1.527
C8-N9,1.457
N9-C10,1.439
C10-O11,1.408
O11-C12,1.422
C12-C13,1.519
C13-C6,1.519

angle,value (degrees)
F1-C2-F3,105.9
F1-C2-F4,108.0
F1-C2-O5,113.0
F3-C2-F4,107.9
F3-C2-O5,112.9
F4-C2-O5,108.9
C2-O5-C6,115.1
O5-C6-C7,109.0
O5-C6-C13,104.6
C7-C6-C13,114.8
C6-C7-C8,112.3
C7-C8-N9,112.0
C8-N9-C10,115.7
N9-C10-O11,111.7

OCC[C@H]1C[C@]2(O)CCOC[C@H]2[C@H]2CSCC[C@H]12

bond,length (Å)
O1-C2,1.421
C2-C3,1.521
C3-C4,1.528
C4-C5,1.536
C5-C6,1.535
C6-O7,1.437
C6-C8,1.529
C8-C9,1.517
C9-O10,1.416
O10-C11,1.416
C11-C12,1.525
C12-C13,1.551
C13-C14,1.528
C14-S15,1.807
S15-C16,1.804
C16-C17,1.523
C17-C18,1.527
C18-C4,1.532
C12-C6,1.525
C18-C13,1.542

angle,value (degrees)
O1-C2-C3,112.8
C2-C3-C4,113.8
C3-C4-C5,110.4
C3-C4-C18,113.9
C5-C4-C18,109.1
C4-C5-C6,114.4
C5-C6-O7,111.1
C5-C6-C8,110.8
C5-C6-C12,110.1
O7-C6-C8,109.4
O7-C6-C12,105.6
C8-C6-C12,109.7
C6-C8-C9,111.2
C8-C9-O10,110.4

OCC[C@H]1C[C@]2(O)CCOC[C@@H]2[C@H]2CSCC[C@@H]12

bond,length (Å)
O1-C2,1.420
C2-C3,1.518
C3-C4,1.528
C4-C5,1.525
C5-C6,1.521
C6-O7,1.428
C6-C8,1.529
C8-C9,1.538
C9-O10,1.426
O10-C11,1.419
C11-C12,1.542
C12-C13,1.533
C13-C14,1.531
C14-S15,1.805
S15-C16,1.805
C16-C17,1.522
C17-C18,1.531
C18-C4,1.536
C12-C6,1.541
C18-C13,1.535

angle,value (degrees)
O1-C2-C3,112.3
C2-C3-C4,114.2
C3-C4-C5,109.7
C3-C4-C18,114.5
C5-C4-C18,110.5
C4-C5-C6,115.0
C5-C6-O7,104.4
C5-C6-C8,112.4
C5-C6-C12,112.0
O7-C6-C8,109.2
O7-C6-C12,109.9
C8-C6-C12,108.8
C6-C8-C9,110.1
C8-C9-O10,111.8

CP(C)[C@H](O)C(=O)CN

bond,length (Å)
C1-P2,1.832
P2-C3,1.833
P2-C4,1.881
C4-O5,1.403
C4-C6,1.512
C6=O7,1.215
C6-C8,1.516
C8-N9,1.446

angle,value (degrees)
C1-P2-C3,99.7
C1-P2-C4,97.5
C3-P2-C4,98.6
P2-C4-O5,113.5
P2-C4-C6,109.5
O5-C4-C6,110.1
C4-C6-O7,119.0
C4-C6-C8,118.9
O7-C6-C8,122.1
C6-C8-N9,115.6

FC(F)(F)O[C@H]1C[C@H]1Cl

bond,length (Å)
F1-C2,1.331
C2-F3,1.339
C2-F4,1.317
C2-O5,1.346
O5-C6,1.406
C6-C7,1.490
C7-C8,1.502
C8-Cl9,1.741
C8-C6,1.501

angle,value (degrees)
F1-C2-F3,106.7
F1-C2-F4,109.0
F1-C2-O5,113.0
F3-C2-F4,108.4
F3-C2-O5,111.8
F4-C2-O5,108.0
C2-O5-C6,114.5
O5-C6-C7,114.7
O5-C6-C8,118.9
C7-C6-C8,60.3
C6-C7-C8,60.2
C7-C8-Cl9,118.8
C7-C8-C6,59.5
Cl9-C8-C6,119.8

FC(F)(F)O[C@H]1C[C@@H]1Cl

bond,length (Å)
F1-C2,1.335
C2-F3,1.318
C2-F4,1.335
C2-O5,1.346
O5-C6,1.411
C6-C7,1.491
C7-C8,1.501
C8-Cl9,1.746
C8-C6,1.491

angle,value (degrees)
F1-C2-F3,108.6
F1-C2-F4,106.9
F1-C2-O5,112.3
F3-C2-F4,108.5
F3-C2-O5,107.9
F4-C2-O5,112.6
C2-O5-C6,114.7
O5-C6-C7,115.0
O5-C6-C8,118.0
C7-C6-C8,60.4
C6-C7-C8,59.8
C7-C8-Cl9,119.4
C7-C8-C6,59.8
Cl9-C8-C6,118.3